Reaction thermochemistry, calculated (isolated molecules, 298.15 K, ±0.6 kcal/mol):

reaction	type	heat of reaction (kcal/mol)	Gibbs energy of reaction (kcal/mol)	log10 K
CCNC(=O)NCCN + chlorine (ClCl) ⇌ CC(Cl)NC(=O)NCCN + hydrogen chloride (Cl)	chlorination of a saturated carbon	-34.2	-33.2	24.3
CCNC(=O)NCCN + chlorine (ClCl) ⇌ CCNC(=O)NC(Cl)CN + hydrogen chloride (Cl)	chlorination of a saturated carbon	-34.0	-34.1	25.0
CCNC(=O)NCCN + methane (C) ⇌ ethane (CC) + CNC(=O)NCCN	exchange of groups with methane	4.2	3.3	-2.4
CCNC(=O)NCCN + water (O) ⇌ ethylamine (CCN) + NCCNC(=O)O	hydrolysis of the C(=O)-N bond	3.3	1.4	-1.1
C=CSC(C=C)C(C)=O + hydrogen ([H][H]) ⇌ C=CSC(CC)C(C)=O	hydrogenation of the C=C bond	-31.9	-23.0	16.9
C=CSC(C=C)C(C)=O + hydrogen peroxide (OO) ⇌ C=CC(C(C)=O)S(=O)C=C + water (O)	oxidation of the sulfur atom with hydrogen peroxide	-50.1	-48.3	35.4
C=CSC(C=C)C(C)=O + hydrogen chloride (Cl) ⇌ C=CC(SC(C)Cl)C(C)=O	addition of hydrogen chloride to the C=C bond	-15.7	-4.6	3.4
C=CSC(C=C)C(C)=O + chlorine (ClCl) ⇌ C=CSC(C=C)C(=O)CCl + hydrogen chloride (Cl)	chlorination of a saturated carbon	-24.7	-24.0	17.6
O=CCCC[N+](=O)[O-] + chlorine (ClCl) ⇌ O=CCC(Cl)C[N+](=O)[O-] + hydrogen chloride (Cl)	chlorination of a saturated carbon	-26.9	-26.1	19.1
O=CCCC[N+](=O)[O-] + methane (C) ⇌ acetaldehyde (CC=O) + CCC[N+](=O)[O-]	exchange of groups with methane	2.8	0.3	-0.2
O=CCCC[N+](=O)[O-] + hydroxylamine (NO) ⇌ O=[N+]([O-])CCCC=NO + water (O)	oxime formation	-12.2	-10.7	7.9
O=CCCC[N+](=O)[O-] + methanol (CO) ⇌ COC(O)CCC[N+](=O)[O-]	addition of methanol to the carbonyl group	-12.5	1.1	-0.8
C#CCC(C)CF + methane (C) ⇌ ethylacetylene (C#CCC) + CCCF	exchange of groups with methane	4.7	2.4	-1.8
C#CCC(C)CF + chlorine (ClCl) ⇌ C#CCC(C)C(F)Cl + hydrogen chloride (Cl)	chlorination of a saturated carbon	-31.3	-30.6	22.4
C#CCC(C)CF + methane (C) ⇌ C#CCCCF + ethane (CC)	exchange of groups with methane	4.4	3.4	-2.5
C#CCC(C)CF + chlorine (ClCl) ⇌ C#CCC(C)(Cl)CF + hydrogen chloride (Cl)	chlorination of a saturated carbon	-31.1	-30.1	22.1
C=CC=CC(N)=O + water (O) ⇌ NC(=O)C=CCCO	addition of water to the C=C bond	-6.0	6.2	-4.5
C=CC=CC(N)=O + water (O) ⇌ C=CC(O)CC(N)=O	addition of water to the C=C bond	-6.9	4.5	-3.3
C=CC=CC(N)=O + hydrogen bromide (Br) ⇌ CC(Br)C=CC(N)=O	addition of hydrogen bromide to the C=C bond	-14.4	-3.8	2.8
C=CC=CC(N)=O + water (O) ⇌ C=CC=CC(=O)O + ammonia (N)	hydrolysis of the C(=O)-N bond	0.5	1.1	-0.8
O=Cc1coc(S)n1 + nitric acid (O[N+](=O)[O-]) ⇌ O=Cc1nc(S)oc1[N+](=O)[O-] + water (O)	nitration of the aromatic ring with nitric acid	-18.0	-16.8	12.3
O=Cc1coc(S)n1 + hydrogen cyanide (C#N) ⇌ N#CC(O)c1coc(S)n1	addition of hydrogen cyanide to the carbonyl group	-10.6	0.3	-0.2
O=Cc1coc(S)n1 + methanol (CO) ⇌ COC(O)c1coc(S)n1	addition of methanol to the carbonyl group	-9.8	2.8	-2.0
O=Cc1coc(S)n1 + chlorine (ClCl) ⇌ O=Cc1nc(S)oc1Cl + hydrogen chloride (Cl)	chlorination of the aromatic ring	-24.3	-23.8	17.5
OB(O)N1CCSC1O + chlorine (ClCl) ⇌ OB(O)N1C(Cl)CSC1O + hydrogen chloride (Cl)	chlorination of a saturated carbon	-29.5	-29.0	21.2
OB(O)N1CCSC1O + hydrogen peroxide (OO) ⇌ O=S1CCN(B(O)O)C1O + water (O)	oxidation of the sulfur atom with hydrogen peroxide	-46.4	-45.9	33.6
OB(O)N1CCSC1O ⇌ O=C1SCCN1B(O)O + hydrogen ([H][H])	loss of hydrogen from the alcohol	-4.9	-13.2	9.7
OB(O)N1CCSC1O + chlorine (ClCl) ⇌ OB(O)N1CC(Cl)SC1O + hydrogen chloride (Cl)	chlorination of a saturated carbon	-25.4	-25.6	18.7
COCC=CCCl + methane (C) ⇌ CC=CCCl + dimethyl ether (COC)	exchange of groups with methane	3.9	2.3	-1.7
COCC=CCCl + water (O) ⇌ COCCC(O)CCl	addition of water to the C=C bond	-14.5	-2.4	1.8
COCC=CCCl + hydrogen ([H][H]) ⇌ COCCCCCl	hydrogenation of the C=C bond	-30.7	-21.4	15.7
COCC=CCCl + methane (C) ⇌ C=CCOC + chloroethane (CCCl)	exchange of groups with methane	3.8	2.1	-1.6
COCC=NCN(C)C + chlorine (ClCl) ⇌ CN(C)CN=CCOCCl + hydrogen chloride (Cl)	chlorination of a saturated carbon	-32.1	-30.8	22.6
COCC=NCN(C)C + chlorine (ClCl) ⇌ COCC=NC(Cl)N(C)C + hydrogen chloride (Cl)	chlorination of a saturated carbon	-35.2	-34.8	25.5
COCC=NCN(C)C + methane (C) ⇌ C=NCN(C)C + CCOC	exchange of groups with methane	6.0	4.2	-3.1
COCC=NCN(C)C + methane (C) ⇌ CC=NCN(C)C + dimethyl ether (COC)	exchange of groups with methane	3.1	1.6	-1.2
C#CCCCCCOC + chlorine (ClCl) ⇌ C#CCCCCC(Cl)OC + hydrogen chloride (Cl)	chlorination of a saturated carbon	-35.1	-34.2	25.1
C#CCCCCCOC + chlorine (ClCl) ⇌ C#CCC(Cl)CCCOC + hydrogen chloride (Cl)	chlorination of a saturated carbon	-31.6	-30.8	22.6
C#CCCCCCOC + hydrogen ([H][H]) ⇌ C=CCCCCCOC	hydrogenation of the C#C bond to C=C	-39.6	-30.9	22.7
C#CCCCCCOC + methane (C) ⇌ propyne (C#CC) + CCCCCOC	exchange of groups with methane	2.4	0.9	-0.7
NCc1nc(F)cs1 + nitric acid (O[N+](=O)[O-]) ⇌ NCc1nc(F)c([N+](=O)[O-])s1 + water (O)	nitration of the aromatic ring with nitric acid	-21.0	-19.8	14.5
NCc1nc(F)cs1 + chlorine (ClCl) ⇌ NC(Cl)c1nc(F)cs1 + hydrogen chloride (Cl)	chlorination of a saturated carbon	-32.5	-31.5	23.1
NCc1nc(F)cs1 + chlorine (ClCl) ⇌ NCc1nc(F)c(Cl)s1 + hydrogen chloride (Cl)	chlorination of the aromatic ring	-22.8	-22.4	16.4